# Computed conformers (gas phase, atoms numbered as in the SMILES, hydrogens last, from a machine-learned potential, ±0.1 kcal/mol)

## CC(C)(C)/C=C/C=C\C=C\OC(F)(F)F

conformer	shape	relative energy (kcal/mol)
1	C1-C2-C5-C6 121°; C5-C6-C7-C8 -180°; C7-C8-C9-C10 -180°; C9-C10-O11-C12 -179°; C10-O11-C12-F13 180°	0.00
2	C1-C2-C5-C6 -121°; C5-C6-C7-C8 180°; C7-C8-C9-C10 180°; C9-C10-O11-C12 0°; C10-O11-C12-F13 -180°	1.18
3	C1-C2-C5-C6 2°; C5-C6-C7-C8 175°; C7-C8-C9-C10 -43°; C9-C10-O11-C12 -175°; C10-O11-C12-F13 179°	2.68
4	C1-C2-C5-C6 -120°; C5-C6-C7-C8 173°; C7-C8-C9-C10 -41°; C9-C10-O11-C12 -166°; C10-O11-C12-F13 179°	2.70
5	C1-C2-C5-C6 122°; C5-C6-C7-C8 174°; C7-C8-C9-C10 -42°; C9-C10-O11-C12 164°; C10-O11-C12-F13 -60°	2.75

## CS[C@H]1C[C@H]2CNC[C@H]2CCS1

conformer	shape	relative energy (kcal/mol)
1	C1-S2-C3-C4 169°	0.00
2	C1-S2-C3-C4 169°	0.08
3	C1-S2-C3-C4 -53°	1.75
4	C1-S2-C3-C4 53°	2.32
5	C1-S2-C3-C4 -54°	2.86